Conformers, calculated (gas phase, atoms numbered as in the SMILES, hydrogens last, ±0.4 kJ/mol)

**C#CCNc1cccc(S)c1**

| conformer | shape | energy above the lowest (kJ/mol) |
| --- | --- | --- |
| 1 | C2-C3-N4-C5 61°; C3-N4-C5-C6 -165°; C8-C9-S10-H19 1° | 0.00 |
| 2 | C2-C3-N4-C5 61°; C3-N4-C5-C6 -166°; C8-C9-S10-H19 171° | 0.23 |
| 3 | C2-C3-N4-C5 62°; C3-N4-C5-C6 18°; C8-C9-S10-H19 -4° | 0.41 |
| 4 | C2-C3-N4-C5 -167°; C3-N4-C5-C6 -20°; C8-C9-S10-H19 6° | 1.67 |
| 5 | C2-C3-N4-C5 -168°; C3-N4-C5-C6 162°; C8-C9-S10-H19 179° | 1.93 |

**O=C(N[C@@H]1CCCN1)[C@@H]1CCC[C@@H]2CCCc3nc[nH]c3C[C@@H]21**

| conformer | shape | energy above the lowest (kJ/mol) |
| --- | --- | --- |
| 1 | O1-C2-N3-C4 8°; C2-N3-C4-C5 -177°; O1-C2-C9-C10 -7°; C2 on C9 equatorial; C14 on C13 equatorial; C22 on C23 axial; hydrogen bond N20-H···N8 1.95 Å | 0.00 |
| 2 | O1-C2-N3-C4 -9°; C2-N3-C4-C5 63°; O1-C2-C9-C10 -170°; C2 on C9 equatorial; C14 on C13 equatorial; C22 on C23 axial; hydrogen bond N20-H···N8 2.05 Å | 17.15 |
| 3 | O1-C2-N3-C4 0°; C2-N3-C4-C5 178°; O1-C2-C9-C10 153°; C2 on C9 equatorial; C14 on C13 equatorial; C22 on C23 axial | 17.48 |
| 4 | O1-C2-N3-C4 12°; C2-N3-C4-C5 -91°; O1-C2-C9-C10 32°; C2 on C9 equatorial; C14 on C13 equatorial; C22 on C23 axial | 18.37 |
| 5 | O1-C2-N3-C4 4°; C2-N3-C4-C5 -80°; O1-C2-C9-C10 167°; C2 on C9 equatorial; C14 on C13 equatorial; C22 on C23 axial; hydrogen bond N20-H···O1 2.23 Å | 24.20 |

**O=C(N[C@@H]1CCCN1)[C@@H]1CCC[C@@H]2CCCc3nc[nH]c3C[C@H]21**

| conformer | shape | energy above the lowest (kJ/mol) |
| --- | --- | --- |
| 1 | O1-C2-N3-C4 15°; C2-N3-C4-C5 -176°; O1-C2-C9-C10 67°; C2 on C9 equatorial; C14 on C13 equatorial; C22 on C23 equatorial; hydrogen bond N20-H···N8 2.10 Å | 0.00 |
| 2 | O1-C2-N3-C4 4°; C2-N3-C4-C5 -78°; O1-C2-C9-C10 -139°; C2 on C9 equatorial; C14 on C13 equatorial; C22 on C23 equatorial; hydrogen bond N20-H···O1 2.07 Å | 4.77 |
| 3 | O1-C2-N3-C4 -12°; C2-N3-C4-C5 69°; O1-C2-C9-C10 -103°; C2 on C9 equatorial; C14 on C13 equatorial; C22 on C23 equatorial; hydrogen bond N8-H···O1 2.20 Å; hydrogen bond N20-H···N8 2.02 Å | 20.15 |
| 4 | O1-C2-N3-C4 -1°; C2-N3-C4-C5 61°; O1-C2-C9-C10 82°; C2 on C9 equatorial; C14 on C13 equatorial; C22 on C23 equatorial | 34.15 |
| 5 | O1-C2-N3-C4 -4°; C2-N3-C4-C5 -78°; O1-C2-C9-C10 -115°; C2 on C9 equatorial; C14 on C13 equatorial; C22 on C23 equatorial | 39.56 |

**O=C(N[C@@H]1CCCN1)[C@@H]1CCC[C@H]2CCCc3nc[nH]c3C[C@@H]21**

| conformer | shape | energy above the lowest (kJ/mol) |
| --- | --- | --- |
| 1 | O1-C2-N3-C4 2°; C2-N3-C4-C5 -75°; O1-C2-C9-C10 -173°; C2 on C9 axial; C14 on C13 equatorial; C22 on C23 equatorial | 0.00 |
| 2 | O1-C2-N3-C4 9°; C2-N3-C4-C5 169°; O1-C2-C9-C10 24° | 8.68 |
| 3 | O1-C2-N3-C4 -11°; C2-N3-C4-C5 68°; O1-C2-C9-C10 -165°; hydrogen bond N8-H···O1 2.21 Å; hydrogen bond N20-H···N8 2.04 Å | 10.70 |
| 4 | O1-C2-N3-C4 -15°; C2-N3-C4-C5 56°; O1-C2-C9-C10 109°; C2 on C9 axial; C14 on C13 equatorial; C22 on C23 equatorial | 12.44 |
| 5 | O1-C2-N3-C4 -175°; C2-N3-C4-C5 -130°; O1-C2-C9-C10 104°; C2 on C9 axial; C14 on C13 equatorial; C22 on C23 equatorial | 14.28 |

**O=C(N[C@@H]1CCCN1)[C@H]1CCC[C@@H]2CCCc3nc[nH]c3C[C@@H]21**

| conformer | shape | energy above the lowest (kJ/mol) |
| --- | --- | --- |
| 1 | O1-C2-N3-C4 13°; C2-N3-C4-C5 175°; O1-C2-C9-C10 81°; C2 on C9 equatorial; C14 on C13 axial; C22 on C23 equatorial; hydrogen bond N20-H···N8 2.09 Å | 0.00 |
| 2 | O1-C2-N3-C4 180°; C2-N3-C4-C5 -176°; O1-C2-C9-C10 -94°; C2 on C9 equatorial; C14 on C13 axial; C22 on C23 equatorial | 11.56 |
| 3 | O1-C2-N3-C4 10°; C2-N3-C4-C5 -70°; O1-C2-C9-C10 -104°; C2 on C9 equatorial; C14 on C13 axial; C22 on C23 equatorial | 16.20 |
| 4 | O1-C2-N3-C4 7°; C2-N3-C4-C5 -169°; O1-C2-C9-C10 143°; hydrogen bond N20-H···O1 2.08 Å | 17.68 |
| 5 | O1-C2-N3-C4 7°; C2-N3-C4-C5 -66°; O1-C2-C9-C10 128°; C2 on C9 equatorial; C14 on C13 axial; C22 on C23 equatorial; hydrogen bond N20-H···O1 1.91 Å | 17.91 |

**CC(=O)CC(=O)NCC(C)(C)C**

| conformer | shape | energy above the lowest (kJ/mol) |
| --- | --- | --- |
| 1 | C1-C2-C4-C5 113°; C2-C4-C5-O6 -127°; C4-C5-N7-C8 -174°; C5-N7-C8-C9 98°; N7-C8-C9-C10 -179°; hydrogen bond N7-H···O3 2.14 Å | 0.00 |
| 2 | C1-C2-C4-C5 -147°; C2-C4-C5-O6 151°; C4-C5-N7-C8 179°; C5-N7-C8-C9 -99°; N7-C8-C9-C10 -61°; hydrogen bond N7-H···O3 1.95 Å | 0.08 |
| 3 | C1-C2-C4-C5 107°; C2-C4-C5-O6 -124°; C4-C5-N7-C8 -174°; C5-N7-C8-C9 98°; N7-C8-C9-C10 -60°; hydrogen bond N7-H···O3 2.19 Å | 0.09 |
| 4 | C1-C2-C4-C5 -149°; C2-C4-C5-O6 155°; C4-C5-N7-C8 -180°; C5-N7-C8-C9 104°; N7-C8-C9-C10 -179°; hydrogen bond N7-H···O3 1.95 Å | 0.85 |
| 5 | C1-C2-C4-C5 -125°; C2-C4-C5-O6 141°; C4-C5-N7-C8 180°; C5-N7-C8-C9 103°; N7-C8-C9-C10 -60°; hydrogen bond N7-H···O3 2.03 Å | 1.14 |